Enthalpies of homolysis, computed (isolated molecules, 298.15 K, some bonds left out, ±0.5 kcal/mol)

CCNC(=O)C(CC=O)NC(C)=O:

bond  radicals formed                                     enthalpy of homolysis (kcal/mol)
N-H   CC[N]C(=O)C(CC=O)NC(C)=O + hydrogen atom ([H])      111.1
N-H   CCNC(=O)C(CC=O)[N]C(C)=O + hydrogen atom ([H])      110.0
C-H   [CH2]CNC(=O)C(CC=O)NC(C)=O + hydrogen atom ([H])    101.8
C-N   CC[NH] + CC(=O)NC([C]=O)CC=O                        101.6
C-N   ethyl radical ([CH2]C) + CC(=O)NC(CC=O)C([NH])=O    99.4
C-H   [CH2]C(=O)NC(CC=O)C(=O)NCC + hydrogen atom ([H])    98.4
C-N   CCNC(=O)C([NH])CC=O + acetyl radical (C[C]=O)       97.6
C-N   CCNC(=O)[CH]CC=O + CC([NH])=O                       95.0
C-H   C[CH]NC(=O)C(CC=O)NC(C)=O + hydrogen atom ([H])     92.8
C-H   CCNC(=O)C([CH]C=O)NC(C)=O + hydrogen atom ([H])     91.3
C-H   CCNC(=O)C(C[C]=O)NC(C)=O + hydrogen atom ([H])      90.8
C-C   CCNC(=O)C(CC=O)N[C]=O + methyl radical ([CH3])      89.4
C-C   [CH2]C(NC(C)=O)C(=O)NCC + formyl radical ([CH]=O)   87.0
C-H   CCNC(=O)[C](CC=O)NC(C)=O + hydrogen atom ([H])      86.9
C-C   CCN[C]=O + CC(=O)N[CH]CC=O                          84.7
C-C   methyl radical ([CH3]) + [CH2]NC(=O)C(CC=O)NC(C)=O  83.7
C-C   CCNC(=O)[CH]NC(C)=O + [CH2]C=O                      71.3

CCNC(=O)C(CCN)N(C)C:

bond  radicals formed                                  enthalpy of homolysis (kcal/mol)
N-H   CC[N]C(=O)C(CCN)N(C)C + hydrogen atom ([H])      110.8
C-H   [CH2]CNC(=O)C(CCN)N(C)C + hydrogen atom ([H])    102.4
C-H   CCNC(=O)C([CH]CN)N(C)C + hydrogen atom ([H])     98.1
C-N   ethyl radical ([CH2]C) + CN(C)C(CCN)C([NH])=O    98.0
N-H   CCNC(=O)C(CC[NH])N(C)C + hydrogen atom ([H])     97.9
C-N   CC[NH] + CN(C)C([C]=O)CCN                        96.6
C-H   C[CH]NC(=O)C(CCN)N(C)C + hydrogen atom ([H])     93.1
C-H   [CH2]N(C)C(CCN)C(=O)NCC + hydrogen atom ([H])    91.4
C-H   CCNC(=O)C(C[CH]N)N(C)C + hydrogen atom ([H])     90.1
C-H   CCNC(=O)[C](CCN)N(C)C + hydrogen atom ([H])      88.4
C-N   [CH2]CC(C(=O)NCC)N(C)C + amino radical ([NH2])   85.5
C-C   [CH2]C(C(=O)NCC)N(C)C + [CH2]N                   81.9
C-C   methyl radical ([CH3]) + [CH2]NC(=O)C(CCN)N(C)C  81.9
C-C   CCN[C]=O + CN(C)[CH]CCN                          80.6
C-C   CCNC(=O)[CH]N(C)C + [CH2]CN                      78.3
C-N   CCNC(=O)C(CCN)[N]C + methyl radical ([CH3])      75.2
C-N   CCNC(=O)[CH]CCN + C[N]C                          74.3

CCNC(=O)C(CO)C[N+](=O)[O-]:

bond  radicals formed                                          enthalpy of homolysis (kcal/mol)
N-H   CC[N]C(=O)C(CO)C[N+](=O)[O-] + hydrogen atom ([H])       110.7
O-H   CCNC(=O)C(C[O])C[N+](=O)[O-] + hydrogen atom ([H])       107.9
C-H   [CH2]CNC(=O)C(CO)C[N+](=O)[O-] + hydrogen atom ([H])     102.1
C-N   CC[NH] + O=[C]C(CO)C[N+](=O)[O-]                         101.6
C-N   ethyl radical ([CH2]C) + [NH]C(=O)C(CO)C[N+](=O)[O-]     99.5
C-O   [CH2]C(C[N+](=O)[O-])C(=O)NCC + hydroxyl radical ([OH])  97.6
C-H   CCNC(=O)C([CH][N+](=O)[O-])CO + hydrogen atom ([H])      94.8
C-H   C[CH]NC(=O)C(CO)C[N+](=O)[O-] + hydrogen atom ([H])      94.7
C-H   CCNC(=O)C([CH]O)C[N+](=O)[O-] + hydrogen atom ([H])      94.0
C-H   CCNC(=O)[C](CO)C[N+](=O)[O-] + hydrogen atom ([H])       94.0
C-C   CCN[C]=O + O=[N+]([O-])C[CH]CO                           89.5
C-C   CCNC(=O)[CH]CO + [CH2][N+](=O)[O-]                       86.6
C-C   CCNC(=O)[CH]C[N+](=O)[O-] + [CH2]O                       85.4
C-C   methyl radical ([CH3]) + [CH2]NC(=O)C(CO)C[N+](=O)[O-]   83.8

CCNC(=O)C(O)CF:

bond  radicals formed                             enthalpy of homolysis (kcal/mol)
C-F   [CH2]C(O)C(=O)NCC + fluorine atom ([F])     114.5
N-H   CC[N]C(=O)C(O)CF + hydrogen atom ([H])      110.4
O-H   CCNC(=O)C([O])CF + hydrogen atom ([H])      108.5
C-H   [CH2]CNC(=O)C(O)CF + hydrogen atom ([H])    102.7
C-N   CC[NH] + O=[C]C(O)CF                        101.8
C-H   CCNC(=O)C(O)[CH]F + hydrogen atom ([H])     101.3
C-N   ethyl radical ([CH2]C) + [NH]C(=O)C(O)CF    99.7
C-O   CCNC(=O)[CH]CF + hydroxyl radical ([OH])    94.1
C-H   C[CH]NC(=O)C(O)CF + hydrogen atom ([H])     93.3
C-H   CCNC(=O)[C](O)CF + hydrogen atom ([H])      86.4
C-C   CCN[C]=O + O[CH]CF                          86.3
C-C   methyl radical ([CH3]) + [CH2]NC(=O)C(O)CF  84.2
C-C   CCNC(=O)[CH]O + [CH2]F                      79.5

CN(C)C(CC(C)(C)C)C(=O)NCC(F)(F)F:

bond  radicals formed                                               enthalpy of homolysis (kcal/mol)
C-F   CN(C)C(CC(C)(C)C)C(=O)NC[C](F)F + fluorine atom ([F])         127.9
N-H   CN(C)C(CC(C)(C)C)C(=O)[N]CC(F)(F)F + hydrogen atom ([H])      111.6
C-H   [CH2]C(C)(C)CC(C(=O)NCC(F)(F)F)N(C)C + hydrogen atom ([H])    101.6
C-N   CN(C)C(CC(C)(C)C)C([NH])=O + [CH2]C(F)(F)F                    100.1
C-N   CN(C)C([C]=O)CC(C)(C)C + [NH]CC(F)(F)F                        98.7
C-H   CN(C)C([CH]C(C)(C)C)C(=O)NCC(F)(F)F + hydrogen atom ([H])     97.4
C-H   CN(C)C(CC(C)(C)C)C(=O)N[CH]C(F)(F)F + hydrogen atom ([H])     96.6
C-H   [CH2]N(C)C(CC(C)(C)C)C(=O)NCC(F)(F)F + hydrogen atom ([H])    93.6
C-C   [CH2]NC(=O)C(CC(C)(C)C)N(C)C + F[C](F)F                       93.0
C-H   CN(C)[C](CC(C)(C)C)C(=O)NCC(F)(F)F + hydrogen atom ([H])      87.2
C-C   C[C](C)CC(C(=O)NCC(F)(F)F)N(C)C + methyl radical ([CH3])      85.3
C-C   [CH2]C(C(=O)NCC(F)(F)F)N(C)C + tert-butyl radical (C[C](C)C)  85.3
C-C   CN(C)[CH]CC(C)(C)C + O=[C]NCC(F)(F)F                          82.1
C-N   methyl radical ([CH3]) + C[N]C(CC(C)(C)C)C(=O)NCC(F)(F)F      78.3
C-C   CN(C)[CH]C(=O)NCC(F)(F)F + [CH2]C(C)(C)C                      77.1
C-N   C[N]C + CC(C)(C)C[CH]C(=O)NCC(F)(F)F                          73.2

CN(C)C(CCN)C(=O)NCC(F)(F)F:

bond  radicals formed                                        enthalpy of homolysis (kcal/mol)
C-F   CN(C)C(CCN)C(=O)NC[C](F)F + fluorine atom ([F])        128.3
N-H   CN(C)C(CCN)C(=O)[N]CC(F)(F)F + hydrogen atom ([H])     111.7
C-N   CN(C)C(CCN)C([NH])=O + [CH2]C(F)(F)F                   101.3
C-H   CN(C)C([CH]CN)C(=O)NCC(F)(F)F + hydrogen atom ([H])    100.1
C-N   CN(C)C([C]=O)CCN + [NH]CC(F)(F)F                       99.3
N-H   CN(C)C(CC[NH])C(=O)NCC(F)(F)F + hydrogen atom ([H])    99.0
C-H   CN(C)C(CCN)C(=O)N[CH]C(F)(F)F + hydrogen atom ([H])    95.7
C-H   [CH2]N(C)C(CCN)C(=O)NCC(F)(F)F + hydrogen atom ([H])   93.4
C-C   [CH2]NC(=O)C(CCN)N(C)C + F[C](F)F                      93.0
C-H   CN(C)C(C[CH]N)C(=O)NCC(F)(F)F + hydrogen atom ([H])    91.0
C-H   CN(C)[C](CCN)C(=O)NCC(F)(F)F + hydrogen atom ([H])     87.7
C-N   [CH2]CC(C(=O)NCC(F)(F)F)N(C)C + amino radical ([NH2])  86.9
C-C   CN(C)[CH]CCN + O=[C]NCC(F)(F)F                         84.0
C-C   [CH2]C(C(=O)NCC(F)(F)F)N(C)C + [CH2]N                  83.2
C-C   CN(C)[CH]C(=O)NCC(F)(F)F + [CH2]CN                     79.3
C-N   methyl radical ([CH3]) + C[N]C(CCN)C(=O)NCC(F)(F)F     78.0
C-N   C[N]C + NCC[CH]C(=O)NCC(F)(F)F                         74.5

CN(C)C(CF)C(=O)NCC=O:

bond  radicals formed                                  enthalpy of homolysis (kcal/mol)
N-H   CN(C)C(CF)C(=O)[N]CC=O + hydrogen atom ([H])     112.9
C-F   [CH2]C(C(=O)NCC=O)N(C)C + fluorine atom ([F])    112.3
C-H   CN(C)C([CH]F)C(=O)NCC=O + hydrogen atom ([H])    100.2
C-N   CN(C)C([C]=O)CF + [NH]CC=O                       100.2
C-H   [CH2]N(C)C(CF)C(=O)NCC=O + hydrogen atom ([H])   93.1
C-N   CN(C)C(CF)C([NH])=O + [CH2]C=O                   92.8
C-H   CN(C)C(CF)C(=O)NC[C]=O + hydrogen atom ([H])     89.9
C-H   CN(C)[C](CF)C(=O)NCC=O + hydrogen atom ([H])     86.9
C-H   CN(C)C(CF)C(=O)N[CH]C=O + hydrogen atom ([H])    79.8
C-C   CN(C)[CH]C(=O)NCC=O + [CH2]F                     79.2
C-C   CN(C)[CH]CF + O=[C]NCC=O                         79.0
C-N   methyl radical ([CH3]) + C[N]C(CF)C(=O)NCC=O     77.6
C-C   [CH2]NC(=O)C(CF)N(C)C + formyl radical ([CH]=O)  76.7
C-N   C[N]C + O=CCNC(=O)[CH]CF                         75.5

CN(C)C(CS)C(=O)NCCN:

bond  radicals formed                                   enthalpy of homolysis (kcal/mol)
N-H   CN(C)C(CS)C(=O)[N]CCN + hydrogen atom ([H])       111.5
C-N   CN(C)C(CS)C([NH])=O + [CH2]CN                     101.3
N-H   CN(C)C(CS)C(=O)NCC[NH] + hydrogen atom ([H])      100.8
C-N   CN(C)C([C]=O)CS + [NH]CCN                         98.5
C-H   [CH2]N(C)C(CS)C(=O)NCCN + hydrogen atom ([H])     95.5
C-H   CN(C)C([CH]S)C(=O)NCCN + hydrogen atom ([H])      95.0
C-H   CN(C)C(CS)C(=O)N[CH]CN + hydrogen atom ([H])      94.1
C-H   CN(C)C(CS)C(=O)NC[CH]N + hydrogen atom ([H])      90.6
C-N   [CH2]CNC(=O)C(CS)N(C)C + amino radical ([NH2])    87.8
C-H   CN(C)[C](CS)C(=O)NCCN + hydrogen atom ([H])       87.5
S-H   CN(C)C(C[S])C(=O)NCCN + hydrogen atom ([H])       87.3
C-N   methyl radical ([CH3]) + C[N]C(CS)C(=O)NCCN       79.2
C-C   CN(C)[CH]CS + NCCN[C]=O                           79.2
C-C   [CH2]NC(=O)C(CS)N(C)C + [CH2]N                    77.2
C-S   [CH2]C(C(=O)NCCN)N(C)C + sulfanyl radical ([SH])  75.8
C-N   C[N]C + NCCNC(=O)[CH]CS                           73.4
C-C   CN(C)[CH]C(=O)NCCN + [CH2]S                       73.0